## Reaction enthalpies from bond strengths (calculated, gas phase, 298.15 K, bond dissociation enthalpies in kcal/mol, machine-learned potential, ±0.6 kcal/mol)

CC(=O)CCC(C)OC(C)=O + hydrogen ([H][H]) -> CC(=O)CCC(C)O + acetaldehyde (CC=O); broken O-C in CC(=O)CCC(C)OC(C)=O 100.9, H-H in hydrogen ([H][H]) 104.1; formed O-H in CC(=O)CCC(C)O 105.3, C-H in acetaldehyde (CC=O) 89.1; ΔH 205.0 - 194.4 = 10.6 kcal/mol

O=C(NC1CCCCC1)NC1CCNC1 + water (O) -> ONC1CCCCC1 + O=CNC1CCNC1; broken N-C in O=C(NC1CCCCC1)NC1CCNC1 94.5, O-H in water (O) 118.6; formed N-O in ONC1CCCCC1 63.8, C-H in O=CNC1CCNC1 94.0; ΔH 213.1 - 157.8 = 55.3 kcal/mol